**Tautomeric equilibria (computed, isolated molecules, 298.15 K, ±3 kJ/mol)**

{"tautomer_a": "CC(=O)Oc1cccc(C=CCC(F)(F)F)c1", "tautomer_b": "C=C(O)Oc1cccc(C=CCC(F)(F)F)c1", "delta_h_a_to_b_kj_per_mol": 103, "delta_g_a_to_b_kj_per_mol": 105}